# Geometry, calculated (isolated molecules, Å, at the energy minimum)

29
C8H17N3S
H -1.2785 2.1575 0.8315
H 2.0110 -2.0450 -1.4428
C -1.7941 -1.1457 -0.1811
H -0.1933 1.0519 -1.9820
H 2.2869 0.2944 0.1570
H -1.4170 -0.1703 1.7082
N 1.3101 2.4636 0.4140
H -2.1997 -1.9690 0.4119
C -0.9157 1.3010 0.2613
H 2.2526 -2.8589 0.1243
H -2.4841 -0.9860 -1.0099
C 0.8108 -1.1163 0.1073
H 1.3214 2.6241 -0.5886
H -2.7953 0.4513 0.8364
C 0.5818 1.2265 0.6351
H 0.0297 4.0243 0.4599
N 0.6759 3.5532 1.0852
H 0.6199 -1.3194 1.1725
S -1.1672 1.8144 -1.4675
H 1.3994 4.2134 1.3306
C -0.4209 -1.5115 -0.7140
C 1.5412 -2.3237 -0.5001
C 0.1446 -2.9491 -0.7418
H -0.0032 -3.5415 -1.6409
N 1.3128 0.2217 -0.1138
H -0.2722 -1.0821 -1.7065
C -1.7694 0.1029 0.7088
H -0.1868 -3.5194 0.1263
H 0.5993 1.0377 1.7188
SMILES: NN[C@@H]1N[C@@H]2CC[C@H]2CC[C@@H]1S

35
C11H21N3
H -2.6410 -2.3149 -0.0071
H 0.5160 2.4270 1.8523
N 1.9036 -2.7368 -0.5690
H -2.1870 1.5109 0.0278
H -1.6800 1.4545 1.7096
H 2.6993 1.3286 0.0263
H 2.2487 -1.7851 -0.4725
H -2.5148 -0.8157 1.9626
C 1.2711 1.6786 1.5911
C -2.7064 -0.3507 0.9925
H 2.4359 3.0337 0.3662
H -0.7062 -1.5299 -2.2006
C 0.8967 2.1285 -0.8354
H 1.3636 2.3675 -1.7940
H 2.0004 1.6673 2.4023
C -2.2680 -1.2982 -0.1216
N 0.8731 -0.2742 -1.5074
H -0.7749 1.0486 -1.6143
H 0.1613 -0.0090 2.3909
H 1.4088 -0.4202 1.2272
H -0.3747 -1.8984 0.7044
H 1.6237 -3.0626 0.3459
C -1.7805 0.8570 0.8033
N 0.7401 -2.7166 -1.3941
H 0.1936 2.9393 -0.6210
C 1.9357 2.0685 0.2767
H 1.1386 -0.1161 -2.4721
C 0.6246 0.3069 1.4517
C 0.0127 -1.4602 -1.3739
C 0.0957 0.8423 -0.9711
H -2.6248 -0.9191 -1.0836
H -3.7634 -0.0909 0.9545
C -0.7430 -1.2104 -0.0596
H 1.0563 -2.9047 -2.3356
C -0.4352 0.2543 0.3476
SMILES: NN[C@@H]1N[C@@H]2CCCC[C@@]23CCC[C@@H]13

35
C11H21N3
C 0.4288 -0.0993 1.3211
H -0.2967 -1.2591 -1.8664
C -2.1292 1.2285 0.6819
C -1.3535 0.4599 -0.3762
H 1.1380 0.6539 0.9819
H -1.6627 -2.3295 -0.2581
N -0.4181 1.3445 -1.1192
H 1.7951 -2.4729 -1.6381
H 2.1983 -1.5835 -0.1700
H 0.1736 -3.7745 -0.5036
H 1.0096 -0.9225 1.7426
H -1.8547 2.1582 2.6042
C -0.8400 -2.0521 0.4042
H 0.9414 -3.2192 0.9659
C 0.7087 0.5659 -1.6621
H 0.1432 0.8218 3.2447
H -2.9120 0.5691 1.0700
H 1.7082 3.0398 -1.1423
C 0.4163 -0.8364 -1.1467
H 0.6877 0.6051 -2.7636
H -1.1705 -0.2427 2.7748
H -0.9000 1.8645 -1.8372
N 1.9755 1.0965 -1.1793
H 2.7272 0.4909 -1.4835
C 1.3737 -1.9551 -0.7777
C -0.4671 0.5072 2.3970
H -0.5387 2.4390 1.4687
C -1.2439 1.6888 1.8316
H -2.6354 2.0772 0.2156
C -0.3981 -0.6172 0.1299
H -2.0698 -0.0180 -1.0595
H 1.9300 2.4750 -2.6511
N 2.2640 2.3958 -1.6901
H -1.1680 -2.2178 1.4298
C 0.4390 -2.8819 0.0609
SMILES: NN[C@@H]1N[C@@H]2CCCC[C@@]23CCC[C@H]13

25
C6H13N3O2S
H -0.4390 1.5712 2.4999
H 0.3870 3.4073 -1.4881
C -0.3795 2.6268 0.0161
O -0.1491 2.6230 -1.3119
H -0.9754 -1.8318 0.4075
N 2.2247 -1.5083 -0.0748
H 2.6979 -3.4271 -0.0978
C 0.9834 -1.3186 0.6447
N -0.1954 -1.5225 -0.1526
C -1.2186 1.4607 0.5000
C -0.5826 -0.4874 -1.1038
C -0.5060 0.8336 1.7029
H -2.1275 1.9328 0.8882
O 0.0296 3.4972 0.7383
H 0.9496 -2.0541 1.4487
C -1.6475 0.4739 -0.5829
H 2.3324 -0.7783 -0.7667
H -0.9716 -0.9710 -2.0009
S 1.2068 0.3462 1.3955
N 2.3054 -2.7597 -0.7477
H -2.4715 -0.1238 -0.1812
H -1.0736 -0.0163 2.0824
H 0.3103 0.0599 -1.4034
H 1.3659 -3.0664 -0.9872
H -2.0557 1.0326 -1.4252
SMILES: NN[C@@H]1NCC[C@H](C(=O)O)CS1